Conformers, calculated (isolated molecules, atoms numbered as in the SMILES, hydrogens last, ±0.1 kcal/mol)

CS[C@@H]1CC[C@@H](C(C)(C)C)C[C@H]1C(F)(F)F

conformer: shape | ΔE (kcal/mol)
1: C1-S2-C3-C4 -144°; C5-C6-C7-C8 -173°; C11-C12-C13-F14 72°; S2 on C3 equatorial; C7 on C6 equatorial; C13 on C12 equatorial | 0.00
2: C1-S2-C3-C4 71°; C5-C6-C7-C8 -176°; C11-C12-C13-F14 75°; S2 on C3 equatorial; C7 on C6 equatorial; C13 on C12 equatorial | 0.16
3: C1-S2-C3-C4 -65°; C5-C6-C7-C8 63°; C11-C12-C13-F14 -164°; S2 on C3 equatorial; C7 on C6 equatorial; C13 on C12 equatorial | 0.32
4: C1-S2-C3-C4 -165°; C5-C6-C7-C8 71°; C11-C12-C13-F14 -54° | 1.38
5: C1-S2-C3-C4 -75°; C5-C6-C7-C8 176°; C11-C12-C13-F14 58° | 2.74

N#CCC(=O)OP(=O)(O)O

1: C2-C3-C4-O5 -3°; C3-C4-O6-P7 169°; C4-O6-P7-O8 -77°; O6-P7-O9-H13 117°; O6-P7-O10-H14 -62°; hydrogen bond O10-H···O5 2.10 Å | 0.00
2: C2-C3-C4-O5 -2°; C3-C4-O6-P7 173°; C4-O6-P7-O8 169°; O6-P7-O9-H13 -47°; O6-P7-O10-H14 -108°; hydrogen bond O9-H···O5 1.97 Å | 0.19
3: C2-C3-C4-O5 -147°; C3-C4-O6-P7 -173°; C4-O6-P7-O8 76°; O6-P7-O9-H13 62°; O6-P7-O10-H14 -110°; hydrogen bond O9-H···O5 2.12 Å | 0.57
4: C2-C3-C4-O5 134°; C3-C4-O6-P7 -170°; C4-O6-P7-O8 74°; O6-P7-O9-H13 65°; O6-P7-O10-H14 67°; hydrogen bond O10-H···O5 2.19 Å | 1.30